## Tautomeric equilibria (calculated, isolated molecules, 298.15 K, machine-learned potential, ±0.5 kcal/mol)

tautomer A: tautomer B; ΔH (A to B) (kcal/mol); ΔG (A to B) (kcal/mol); B at equilibrium (%)
- COc1ccc(C[N+](=O)[O-])cc1: COc1ccc(C=[N+]([O-])O)cc1; 7.3; 7.5; <1